Bond dissociation enthalpy by substituent, calculated (isolated molecules, 298.15 K, machine-learned potential, ±1.8 kJ/mol)

substituent	molecule	product	bond dissociation enthalpy (kJ/mol)
isopropenyl	C=C(C)c1ccc(F)cc1	C=C(C)c1c[c]c(F)cc1 + [H]	481
allyl	C=CCc1ccc(F)cc1	C=CCc1c[c]c(F)cc1 + [H]	481
vinyl	C=Cc1ccc(F)cc1	C=Cc1c[c]c(F)cc1 + [H]	481
bromo	Fc1ccc(Br)cc1	Fc1[c]cc(Br)cc1 + [H]	483
formyl	O=Cc1ccc(F)cc1	O=Cc1c[c]c(F)cc1 + [H]	484

substituent	molecule	product	bond dissociation enthalpy (kJ/mol)
4-nitrophenyl	CC(=O)CC(Br)Cc1ccc([N+](=O)[O-])cc1	CC(=O)C[CH]Br + [CH2]c1ccc([N+](=O)[O-])cc1	325
dimethylphosphino	CC(=O)CC(Br)CP(C)C	CC(=O)C[CH]Br + [CH2]P(C)C	354
hydroxy	CC(=O)CC(Br)CO	CC(=O)C[CH]Br + [CH2]O	369
2-hydroxyethyl	CC(=O)CC(Br)CCCO	CC(=O)C[CH]Br + [CH2]CCO	377
H	CC(=O)CC(C)Br	CC(=O)C[CH]Br + [CH3]	377

substituent	molecule	product	bond dissociation enthalpy (kJ/mol)
vinyl	C=CCC(N)CS	[CH2]C=C + N[CH]CS	284
methoxy	COCC(N)CS	[CH2]OC + N[CH]CS	331
carboxy	NC(CS)CC(=O)O	N[CH]CS + [CH2]C(=O)O	332
chloro	NC(CS)CCl	N[CH]CS + [CH2]Cl	340
bromo	NC(CS)CBr	N[CH]CS + [CH2]Br	346